Conformers of O=C1[C@@H](Oc2ccccc2)CC[C@@H]1S, computed (gas phase, atoms numbered as in the SMILES, hydrogens last, ±0.1 kcal/mol)

conformer: shape | energy above the lowest (kcal/mol)
1: C2-C3-O4-C5 -87°; C3-O4-C5-C6 14°; C12-C13-S14-H26 -163° | 0.00
2: C2-C3-O4-C5 -92°; C3-O4-C5-C6 20°; C12-C13-S14-H26 -162° | 0.61
3: C2-C3-O4-C5 -165°; C3-O4-C5-C6 -178°; C12-C13-S14-H26 -159° | 1.25
4: C2-C3-O4-C5 -88°; C3-O4-C5-C6 15°; C12-C13-S14-H26 -57° | 2.37